Distorted molecules, computed positions (pm), relaxed positions (pm), forces (nN, ±0.014) and work on the way back, half of force times distance (zJ). Atoms in the order of the SMILES, hydrogens last

O=C[C@@H]1C=CCC[C@@H]1C1CCC1

atom x y z x0 y0 z0 Fx Fy Fz work
O1 -211.1 147.0 -202.3 -211.1 147.0 -202.3 -0.055 -0.037 0.029 0
C2 -145.0 150.0 -101.4 -145.0 150.0 -101.4 0.495 -0.092 0.110 0
C3 -146.2 41.7 4.4 -146.2 41.7 4.4 0.277 -1.101 0.653 0
C4 -211.5 97.6 128.1 -211.5 97.6 128.1 -0.097 0.032 -0.085 0
C5 -144.9 125.7 240.4 -144.9 125.7 240.4 0.024 -0.023 -0.007 0
C6 2.8 105.3 256.7 2.8 105.3 256.7 0.093 0.182 0.126 0
C7 72.7 86.2 122.7 72.7 86.2 122.7 -0.368 -1.341 0.326 0
C8 -5.7 -18.4 38.4 -4.7 -10.9 33.9 1.172 7.952 -4.938 42
C9 69.5 -44.4 -93.7 69.5 -44.4 -93.7 -0.412 -0.950 1.080 0
C10 11.2 -152.7 -187.5 11.2 -152.7 -187.5 0.138 0.007 -0.060 0
C11 155.8 -198.9 -215.9 155.8 -198.9 -215.9 -0.032 -0.046 0.021 0
C12 198.9 -128.9 -85.1 198.9 -128.9 -85.1 0.027 -0.018 -0.168 0
H13 -79.9 236.8 -79.8 -79.9 236.8 -79.8 -0.058 0.007 0.002 0
H14 -207.8 -38.8 -36.2 -207.8 -38.8 -36.2 -0.196 0.068 -0.040 0
H15 -318.1 115.8 122.9 -318.1 115.8 122.9 -0.028 0.022 0.037 0
H16 -200.0 163.4 325.7 -200.0 163.4 325.7 0.008 0.016 0.017 0
H17 45.6 190.1 310.5 45.6 190.1 310.5 -0.023 0.004 0.030 0
H18 19.6 17.8 320.3 19.6 17.8 320.3 0.014 -0.006 0.025 0
H19 174.1 48.9 137.8 174.1 48.9 137.8 0.067 0.087 0.087 0
H20 81.8 182.6 72.1 81.8 182.6 72.1 -0.242 -0.263 -0.285 0
H21 -17.7 -104.1 90.2 -17.7 -104.1 90.2 -0.637 -4.597 2.757 0
H22 89.6 46.5 -151.2 89.6 46.5 -151.2 -0.218 0.126 0.386 0
H23 -50.7 -120.5 -270.8 -50.7 -120.5 -270.8 -0.021 0.001 -0.047 0
H24 -43.0 -227.5 -129.5 -43.0 -227.5 -129.5 -0.014 -0.021 -0.014 0
H25 174.3 -305.6 -225.0 174.3 -305.6 -225.0 0.023 -0.036 -0.020 0
H26 196.8 -148.1 -303.0 196.8 -148.1 -303.0 0.016 0.013 -0.021 0
H27 193.7 -197.4 -0.3 193.7 -197.4 -0.3 0.022 0.005 -0.006 0
H28 294.5 -77.2 -83.5 294.5 -77.2 -83.5 0.028 0.006 0.007 0

Sum of the work: 42 zJ. Energy above the relaxed shape: 39 zJ

COCCP

atom x y z x0 y0 z0 Fx Fy Fz work
C1 -139.8 -208.0 -4.5 -127.5 -195.4 -14.4 5.000 14.261 -3.007 135
O2 4.1 -123.8 -23.0 -0.2 -135.7 -20.0 -1.514 -12.829 -0.514 79
C3 -6.4 5.2 -9.7 -7.7 3.7 1.3 7.189 -1.329 17.445 92
C4 133.7 55.6 -6.6 131.8 61.2 -4.6 0.738 3.772 8.358 18
P5 139.7 245.6 30.7 142.3 243.9 20.0 1.260 -1.598 -5.981 35
H6 -118.0 -297.8 -24.9 -114.5 -301.8 -32.2 2.162 -10.441 -2.334 33
H7 -163.3 -176.5 86.8 -173.8 -180.8 83.7 -1.741 0.544 6.461 -2
H8 -193.2 -146.4 -71.5 -194.1 -154.0 -90.8 -1.931 -0.563 -1.805 20
H9 -71.6 29.7 -67.9 -71.3 50.0 -75.2 -10.625 7.609 -11.551 118
H10 -53.8 24.2 97.9 -53.3 24.5 98.9 0.958 0.501 -2.314 -1
H11 170.4 27.2 -94.2 177.1 38.4 -101.1 3.741 -0.867 -6.101 29
H12 208.4 12.9 79.3 194.3 14.1 71.4 -3.798 0.661 -3.115 39
H13 53.6 242.0 131.4 57.5 251.8 133.0 -2.630 -0.219 2.520 -4
H14 39.6 266.6 -78.1 39.4 280.2 -69.8 1.192 0.501 1.941 11

Sum of the work: 604 zJ. Energy above the relaxed shape: 617 zJ

CN(C)CN=C=N

atom x y z x0 y0 z0 Fx Fy Fz work
C1 -41.7 43.0 166.5 -33.8 36.7 165.5 13.966 -2.827 -7.153 68
N2 -23.6 -78.3 84.0 -26.1 -79.3 78.5 -4.822 0.963 -5.243 20
C3 101.5 -134.8 79.2 105.0 -141.6 85.1 -0.163 9.198 15.777 15
C4 -56.1 -63.4 -55.4 -64.7 -48.8 -55.6 -8.012 6.289 -0.154 80
N5 26.7 52.7 -124.3 25.8 48.6 -120.8 1.556 -6.290 3.859 19
C6 0.1 121.7 -216.5 -5.5 125.3 -209.4 -2.981 2.222 -0.840 9
N7 -39.5 193.8 -306.2 -24.3 195.4 -308.8 1.611 -2.938 -2.478 13
H8 -130.8 76.3 162.5 -133.7 79.6 160.3 -9.682 4.350 -1.072 22
H9 -16.3 10.8 256.4 -14.8 5.8 268.0 1.242 -1.836 7.034 46
H10 51.0 108.9 134.6 39.1 114.2 138.3 -3.702 -0.278 0.908 23
H11 116.9 -171.7 182.5 124.2 -173.3 187.5 1.343 0.662 -0.247 4
H12 180.4 -80.3 47.3 185.1 -73.7 53.6 3.957 4.481 -0.991 21
H13 112.4 -210.4 33.2 106.9 -229.5 20.9 0.129 -16.283 -10.621 220
H14 -63.3 -160.1 -110.7 -61.5 -140.1 -114.9 1.284 1.717 0.489 17
H15 -176.9 -11.5 -59.8 -166.3 -9.5 -55.1 5.254 -2.699 -0.007 25
H16 -63.2 286.3 -294.2 -55.6 290.1 -293.1 -0.982 3.268 0.740 3

Sum of the work: 607 zJ. Energy above the relaxed shape: 587 zJ

SC/N=C\c1cccs1

atom x y z x0 y0 z0 Fx Fy Fz work
S1 238.8 192.6 15.3 234.1 187.8 26.0 0.143 0.047 1.150 6
C2 89.7 178.9 -89.8 93.8 180.4 -89.0 2.369 6.939 0.734 10
N3 -28.8 223.4 -24.2 -31.3 213.1 -24.5 -2.241 -4.780 1.287 27
C4 -104.4 121.1 18.8 -107.3 120.2 19.4 0.568 8.899 -0.969 -5
C5 -85.7 -12.4 17.8 -87.4 -25.1 20.3 2.445 -12.540 0.061 78
C6 31.8 -101.5 27.4 26.2 -101.4 34.6 -5.619 2.767 -0.066 16
C7 0.1 -237.4 34.5 -0.7 -240.5 36.1 -0.909 -1.766 1.076 4
C8 -136.9 -268.7 35.1 -134.0 -268.1 23.0 2.171 1.884 -1.199 11
S9 -228.5 -128.6 18.2 -227.2 -125.8 10.3 0.876 3.111 0.074 5
H10 208.4 314.3 65.8 211.2 313.3 66.2 0.102 -0.544 -0.315 0
H11 95.7 85.0 -128.8 96.8 79.7 -131.6 -0.450 -4.273 -1.793 14
H12 115.3 255.7 -163.7 110.5 253.0 -167.9 -0.748 -0.826 -0.475 4
H13 -197.8 153.1 58.5 -202.2 153.5 61.2 -1.190 0.499 0.512 3
H14 123.9 -56.8 49.4 124.2 -59.0 49.4 2.131 0.343 -0.013 0
H15 72.1 -316.5 54.5 74.9 -316.5 47.1 0.054 0.524 -0.480 2
H16 -187.1 -363.1 24.4 -181.8 -364.5 19.6 0.298 -0.281 0.417 0

Sum of the work: 174 zJ. Energy above the relaxed shape: 174 zJ

CS[C@@H]1C=C(Br)C1

atom x y z x0 y0 z0 Fx Fy Fz work
C1 -110.4 -103.7 138.9 -110.4 -103.7 138.9 -0.006 -0.045 0.001 0
S2 27.9 -185.9 57.9 27.9 -185.9 57.9 -0.106 0.019 0.060 0
C3 94.8 -50.0 -39.5 94.8 -50.0 -39.5 -4.789 2.018 2.320 0
C4 110.8 85.3 26.7 110.8 85.3 26.7 -0.072 0.068 0.086 0
C5 31.4 144.2 -63.2 31.4 144.2 -63.2 0.024 0.050 0.009 0
Br6 -23.5 320.8 -88.8 -23.5 320.8 -88.8 0.000 0.009 0.001 0
C7 0.7 20.4 -143.1 0.7 20.4 -143.1 -0.021 -0.003 -0.004 0
H8 -164.4 -181.1 192.8 -164.4 -181.1 192.8 0.007 0.009 0.005 0
H9 -76.0 -28.5 209.4 -76.0 -28.5 209.4 0.006 0.014 -0.009 0
H10 -177.6 -58.3 66.4 -177.6 -58.3 66.4 0.011 -0.014 0.011 0
H11 178.6 -86.1 -80.9 186.0 -89.2 -84.5 4.983 -2.131 -2.468 26
H12 166.3 118.9 112.9 166.3 118.9 112.9 -0.017 -0.001 -0.039 0
H13 -102.7 -13.2 -140.1 -102.7 -13.2 -140.1 -0.021 0.005 0.000 0
H14 36.7 20.3 -245.9 36.7 20.3 -245.9 -0.001 0.000 0.028 0

Sum of the work: 26 zJ. Energy above the relaxed shape: 24 zJ

CC(=O)NC(c1ccccc1)c1ccccc1

atom x y z x0 y0 z0 Fx Fy Fz work
C1 -130.9 373.4 -94.5 -130.9 373.4 -94.5 -0.040 0.022 0.005 0
C2 -64.5 278.3 2.0 -64.5 278.3 2.0 0.037 -0.003 0.065 0
O3 -40.3 308.9 117.3 -40.3 308.9 117.3 -0.014 0.006 -0.035 0
N4 -33.4 155.8 -48.5 -33.4 155.8 -48.5 0.008 -0.087 -0.076 0
C5 33.6 54.7 31.3 33.6 54.7 31.3 0.095 0.287 0.146 0
C6 122.5 -27.0 -60.3 122.5 -27.0 -60.3 -1.022 1.691 1.711 0
C7 254.1 13.2 -82.7 254.1 13.2 -82.7 0.128 0.223 0.128 0
C8 335.3 -57.0 -171.0 335.3 -57.0 -171.0 2.374 1.244 0.028 0
C9 285.2 -167.8 -238.6 285.2 -167.8 -238.6 10.905 5.076 -0.439 0
C10 165.8 -182.3 -201.3 154.0 -208.3 -216.9 -9.228 -19.491 -11.647 399
C11 73.1 -138.5 -127.8 73.1 -138.5 -127.8 -5.012 7.167 7.787 0
C12 -62.1 -31.8 111.4 -62.1 -31.8 111.4 0.005 -0.074 -0.021 0
C13 -200.0 -23.7 97.1 -200.0 -23.7 97.1 -0.058 -0.015 0.014 0
C14 -283.9 -106.8 171.4 -283.9 -106.8 171.4 0.086 -0.003 -0.003 0
C15 -230.1 -198.4 260.7 -230.1 -198.4 260.7 -0.049 0.024 -0.012 0
C16 -91.9 -206.5 276.0 -91.9 -206.5 276.0 0.046 -0.025 0.016 0
C17 -8.8 -123.9 201.8 -8.8 -123.9 201.8 0.050 0.026 -0.018 0
H18 -148.1 329.9 -192.7 -148.1 329.9 -192.7 0.002 0.001 -0.006 0
H19 -225.9 404.8 -51.8 -225.9 404.8 -51.8 0.015 -0.008 -0.012 0
H20 -68.3 461.8 -104.7 -68.3 461.8 -104.7 0.015 0.003 0.006 0
H21 -51.7 136.0 -145.2 -51.7 136.0 -145.2 0.000 0.034 0.032 0
H22 95.9 109.1 102.3 95.9 109.1 102.3 -0.005 0.049 0.061 0
H23 292.8 99.8 -30.6 292.8 99.8 -30.6 -0.022 -0.046 -0.021 0
H24 437.5 -25.5 -186.9 437.5 -25.5 -186.9 0.135 0.277 0.168 0
H25 348.3 -222.7 -307.1 348.3 -222.7 -307.1 -0.865 -0.327 0.077 0
H26 114.7 -294.8 -268.6 114.7 -294.8 -268.6 2.034 4.463 2.657 0
H27 -28.2 -171.6 -109.3 -28.2 -171.6 -109.3 0.447 -0.537 -0.597 0
H28 -242.7 48.2 28.7 -242.7 48.2 28.7 -0.004 0.011 -0.010 0
H29 -391.0 -99.3 159.4 -391.0 -99.3 159.4 -0.024 0.004 -0.002 0
H30 -295.0 -262.7 318.5 -295.0 -262.7 318.5 -0.005 -0.008 0.006 0
H31 -49.1 -277.2 345.7 -49.1 -277.2 345.7 -0.014 0.022 -0.014 0
H32 98.7 -130.8 213.5 98.7 -130.8 213.5 -0.019 -0.007 0.005 0

Sum of the work: 399 zJ. Energy above the relaxed shape: 465 zJ